**Isomers of C7H13NO2 (calculated, isolated molecules, 298.15 K, ±0.2 kcal/mol)**

isomer,ΔH relative to the lowest isomer listed (kcal/mol)
COC(=O)C/C=C/N(C)C,0.0
COC(=O)C/C=C\N(C)C,3.8